Computed bonds broken and formed (gas phase, 298.15 K, bond dissociation enthalpies in kJ/mol, from a machine-learned potential, ±2 kJ/mol)

O=Cc1cncnc1 + N → NC(=O)c1cncnc1 + [H][H]
Broken: C-H in O=Cc1cncnc1 380.6, N-H in N 448.6
Formed: C-N in NC(=O)c1cncnc1 414.4, H-H in [H][H] 435.4
ΔH = 829.2 - 849.8 = -20.6 kJ/mol

O=Cc1ncc(O)cn1 + CCl → Cc1ncc(O)cn1 + O=CCl
Broken: C-C in O=Cc1ncc(O)cn1 389.7, C-Cl in CCl 349.7
Formed: C-C in Cc1ncc(O)cn1 432.4, C-Cl in O=CCl 347.1
ΔH = 739.4 - 779.5 = -40.1 kJ/mol

O=[N+]([O-])c1cncnc1 + C → Cc1cncnc1 + O=[NH+][O-]
Broken: C-N in O=[N+]([O-])c1cncnc1 294.5, C-H in C 438.0
Formed: C-C in Cc1cncnc1 439.7, N-H in O=[NH+][O-] 294.5
ΔH = 732.5 - 734.2 = -1.7 kJ/mol